# Isomers, calculated (isolated molecules, 298.15 K, ±0.9 kJ/mol)

## C6H9FO

isomer: enthalpy above the lowest of these (kJ/mol)
C=CC[C@H](O)/C=C\F: 0
C=CC[C@H](O)/C=C/F: 0

## C11H19NO3S

CC(=O)[C@H](S)[C@@](C)(C1CCCCC1)[N+](=O)[O-]: 0
CC(=O)[C@H](S)[C@](C)(C1CCCCC1)[N+](=O)[O-]: 2

## C15H16N2

C/N=C(\CCc1ccccc1)c1ccncc1: 0
C/N=C(/CCc1ccccc1)c1ccncc1: 4

## C4H9NO2S

C/C(C[S@](C)=O)=N/O: 0
C/C(C[S@](C)=O)=N\O: 3